## Heats of reaction, calculated (gas phase, 298.15 K, from a machine-learned potential, ±0.03 eV)

reaction,heat of reaction (eV),ΔG (eV),log10 K
FC(F)C1CCC=CC1Cc1ccccc1 + C → CC1C=CCCC1C(F)F + Cc1ccccc1,0.144,-0.002,0.0
FC(F)C1CCC=CC1Cc1ccccc1 + ClCl → FC(F)C1CCC=CC1(Cl)Cc1ccccc1 + Cl,-1.360,-1.310,22.1
FC(F)C1CCC=CC1Cc1ccccc1 + C → CC1CCC=CC1Cc1ccccc1 + FCF,0.388,0.287,-4.9
FC(F)C1CCC=CC1Cc1ccccc1 + Br → FC(F)C1CCCC(Br)C1Cc1ccccc1,-0.781,-0.284,4.8
FC1C=CCCC1 + O → OC1CCCCC1F,-0.547,-0.040,0.7
FC1C=CCCC1 + ClCl → FC1C=CCC(Cl)C1 + Cl,-1.355,-1.333,22.5
FC1C=CCCC1 + [H][H] → FC1CCCCC1,-1.289,-0.895,15.1
FC1C=CCCC1 + ClCl → FC1(Cl)C=CCCC1 + Cl,-1.422,-1.388,23.5
FC1C=CCCC1Oc1ccccc1 + ClCl → FC1C=CC(Cl)CC1Oc1ccccc1 + Cl,-1.279,-1.255,21.2
FC1C=CCCC1Oc1ccccc1 + Br → FC1CC(Br)CCC1Oc1ccccc1,-0.795,-0.291,4.9
FC1C=CCCC1Oc1ccccc1 + Br → FC1C(Br)CCCC1Oc1ccccc1,-0.742,-0.239,4.0
FC1C=CCCC1Oc1ccccc1 + BrBr → FC1C(Oc2ccccc2)CCC(Br)C1Br,-1.217,-0.678,11.5
FC1CC=CCC1 + O → OC1CCCC(F)C1,-0.457,0.060,-1.0
FC1CC=CCC1 + ClCl → FC1CC=CC(Cl)C1 + Cl,-1.312,-1.289,21.8
FC1CC=CCC1 + Cl → FC1CCCC(Cl)C1,-0.697,-0.218,3.7
FC1CC=CCC1 + BrBr → FC1CCC(Br)C(Br)C1,-1.278,-0.764,12.9
FC1CCC=CC1C1CO1 + BrBr → FC1CCC(Br)C(Br)C1C1CO1,-1.288,-0.767,13.0
FC1CCC=CC1C1CO1 + Br → FC1CCC(Br)CC1C1CO1,-0.816,-0.324,5.5
FC1CCC=CC1C1CO1 + [H][H] → FC1CCCCC1C1CO1,-1.254,-0.859,14.5
FC1CCC=CC1C1CO1 + O → OC1CCCC(F)C1C1CO1,-0.451,0.074,-1.2
FC1CCC=CC1Oc1ccccc1 + [H][H] → FC1CCCCC1Oc1ccccc1,-1.271,-0.880,14.9
FC1CCC=CC1Oc1ccccc1 + O → OC1CCCC(F)C1Oc1ccccc1,-0.515,-0.004,0.1
FC1CCC=CC1Oc1ccccc1 + BrBr → FC1CCC(Br)C(Br)C1Oc1ccccc1,-1.195,-0.664,11.2
FC1CCC=CC1Oc1ccccc1 + Br → FC1CCC(Br)CC1Oc1ccccc1,-0.820,-0.328,5.5
FCC1C=CCCC1 + ClCl → FC(Cl)C1C=CCCC1 + Cl,-1.374,-1.343,22.7
FCC1C=CCCC1 + O → OC1CCCCC1CF,-0.482,0.020,-0.3
FCC1C=CCCC1 + Br → FCC1CCCC(Br)C1,-0.807,-0.318,5.4
FCC1C=CCCC1 + O → OC1CCCC(CF)C1,-0.476,0.023,-0.4
FCC1CC=CCC1 + ClCl → FCC1CC=CC(Cl)C1 + Cl,-1.363,-1.336,22.6
FCC1CC=CCC1 + BrBr → FCC1CCC(Br)C(Br)C1,-1.342,-0.827,14.0
FCC1CC=CCC1 + Cl → FCC1CCCC(Cl)C1,-0.706,-0.218,3.7
FCC1CC=CCC1 + O → OC1CCCC(CF)C1,-0.459,0.040,-0.7
Fc1ccc(C2C=CCCC2)cc1 + O → OC1CCCC(c2ccc(F)cc2)C1,-0.456,0.045,-0.8
Fc1ccc(C2C=CCCC2)cc1 + ClCl → Fc1ccc(C2C=CCC(Cl)C2)cc1 + Cl,-1.373,-1.346,22.8
Fc1ccc(C2C=CCCC2)cc1 + [H][H] → Fc1ccc(C2CCCCC2)cc1,-1.227,-0.832,14.1
Fc1ccc(C2C=CCCC2)cc1 + BrBr → Fc1ccc(C2CCCC(Br)C2Br)cc1,-1.324,-0.788,13.3
Fc1ccc(C2C=CCCC2[SiH3])cc1 + O → OC1CCC([SiH3])C(c2ccc(F)cc2)C1,-0.464,0.039,-0.7
Fc1ccc(C2C=CCCC2[SiH3])cc1 + Cl → Fc1ccc(C2CC(Cl)CCC2[SiH3])cc1,-0.714,-0.229,3.9
Fc1ccc(C2C=CCCC2[SiH3])cc1 + [H][H] → Fc1ccc(C2CCCCC2[SiH3])cc1,-1.235,-0.840,14.2
Fc1ccc(C2C=CCCC2[SiH3])cc1 + O[N+](=O)[O-] → O=[N+]([O-])c1cc(F)ccc1C1C=CCCC1[SiH3] + O,-1.122,-1.035,17.5
N#CC1CCC=CC1Br + O → N#CC1CCC(O)CC1Br,-0.465,0.039,-0.7
N#CC1CCC=CC1Br + Cl → N#CC1CCCC(Cl)C1Br,-0.615,-0.124,2.1
N#CC1CCC=CC1Br + [H][H] → N#CC1CCCCC1Br,-1.253,-0.853,14.4
N#CC1CCC=CC1Br + ClCl → N#CC1CCC=CC1(Cl)Br + Cl,-1.079,-1.040,17.6
N#CCC1C=CCCC1 + Cl → N#CCC1CCCCC1Cl,-0.731,-0.244,4.1
N#CCC1C=CCCC1 + C → CC#N + CC1C=CCCC1,0.109,0.059,-1.0
N#CCC1C=CCCC1 + ClCl → N#CCC1(Cl)C=CCCC1 + Cl,-1.370,-1.333,22.5
N#CCC1C=CCCC1 + Br → N#CCC1CCCC(Br)C1,-0.812,-0.322,5.4